**Enthalpies of isomers, computed (isolated molecules, 298.15 K)**

C11H10O (±0.2 kcal/mol):

isomer,ΔH relative to the lowest isomer listed (kcal/mol)
C#C/C=C/[C@H](O)c1ccccc1,0.1
C#C/C=C\[C@H](O)c1ccccc1,0.0

C12H15F3N4O (±0.3 kcal/mol):

isomer,ΔH relative to the lowest isomer listed (kcal/mol)
NC[C@H]1CC[C@H](C(=O)Nc2cnc(C(F)(F)F)nc2)C1,4.3
NC[C@H]1CC[C@@H](C(=O)Nc2cnc(C(F)(F)F)nc2)C1,0.0

C6H7NOS (±0.4 kcal/mol):

isomer,ΔH relative to the lowest isomer listed (kcal/mol)
C#C/C=C/C=N/[S@](C)=O,45.1
CS/C=C/[C@H](C#N)C=O,3.7
CS[C@H](C=O)/C=C\C#N,0.0

C6H11NO2S (±0.2 kcal/mol):

isomer,ΔH relative to the lowest isomer listed (kcal/mol)
C=C(C)[C@H](C[S@@](C)=O)N=O,0.5
C=C(C)[C@H](C[S@](C)=O)N=O,0.0